**Tautomers (computed, gas phase, 298.15 K, ±1.5 to 4 kJ/mol)**

tautomer A: tautomer B, ΔH (A to B) (kJ/mol), ΔG (A to B) (kJ/mol)
C=Cc1nc2ccc(C#N)cc2[nH]1: C=Cc1nc2cc(C#N)ccc2[nH]1, 0, 0
C=Cc1nc2ccc(C#N)cc2[nH]1: CC=C1N=c2ccc(C#N)cc2=N1, 99, 99
Nc1ccc(C=CCCl)cc1: N=C1C=CC(=CCCCl)C=C1, 76, 77
CC(=O)NC1CCC(Br)NCO1: C=C(O)NC1CCC(Br)NCO1, 106, 113
CC(=O)NC1CCC(Br)NCO1: CC(O)=NC1CCC(Br)NCO1, 44, 49
C=CCNC(=O)NCC=O: C=CCNC(=O)NC=CO, 19, 24
C=CCNC(=O)NCC=O: C=CCN=C(O)NC=CO, 79, 86
C=CCNC(=O)NCC=O: C=CCNC(O)=NC=CO, 80, 80
C=CCNC(=O)NCC=O: C=CCN=C(O)NCC=O, 68, 70
NC(=O)c1ccccc1[N+](=O)[O-]: N=C(O)c1ccccc1[N+](=O)[O-], 47, 48
COCC(=O)NC1CC2CCCC2C1: COCC(O)=NC1CC2CCCC2C1, 61, 64
COCC(=O)NC1CC2CCCC2C1: COC=C(O)NC1CC2CCCC2C1, 109, 110
CCC(CCN(C)C)NC(C)=O: CCC(CCN(C)C)N=C(C)O, 61, 59
CCC(CCN(C)C)NC(C)=O: C=C(O)NC(CC)CCN(C)C, 95, 102
OB(O)n1nnc(N=C(C=Cc2ccccc2)c2ncc[nH]2)n1: OB(O)n1nnc(N=C(C=Cc2ccccc2)C2N=CC=N2)n1, 113, 112
OB(O)n1nnc(N=C(C=Cc2ccccc2)c2ncc[nH]2)n1: OB(O)n1nnc(NC(C=Cc2ccccc2)=C2N=CC=N2)n1, 39, 40
C=CC1CCCC1[N+](=O)[O-]: C=CC1CCCC1=[N+]([O-])O, 43, 43
CC(C)CNCC=O: CC(C)CNC=CO, 36, 35
C=CCNC(=O)C(N)S: C=CCN=C(O)C(N)S, 57, 59
C=CCNC(=O)C(N)S: C=CCNC(O)C(=N)S, 72, 74
C=CCNC(=O)C(N)S: C=CCNC(O)=C(N)S, 74, 77
C=CCNC(=O)C(N)S: C=CCNC(O)C(N)=S, 32, 36
CC(=O)Nc1ccnc(Cc2ccccc2)c1: CC(=O)N=c1cc[nH]c(Cc2ccccc2)c1, 67, 68
CC(=O)Nc1ccnc(Cc2ccccc2)c1: CC(O)=Nc1ccnc(Cc2ccccc2)c1, 42, 45
CC(=O)Nc1ccnc(Cc2ccccc2)c1: C=C(O)N=c1cc[nH]c(Cc2ccccc2)c1, 140, 144
CC(=O)Nc1ccnc(Cc2ccccc2)c1: C=C(O)Nc1ccnc(Cc2ccccc2)c1, 100, 103